Relaxed molecules: calculated positions (bohr); atoms in the order of the SMILES, hydrogens last

**NC(=O)COC(=S)Cc1ccncc1**

atom x y z
N1 0.282 -3.731 1.713
C2 -0.596 -3.500 4.097
O3 -0.164 -4.988 5.788
C4 -2.325 -1.261 4.609
O5 -2.354 0.555 2.608
C6 -0.541 2.320 2.543
S7 1.651 2.753 4.646
C8 -0.751 3.766 0.096
C9 0.229 2.111 -2.008
C10 -1.389 0.645 -3.474
C11 -0.366 -0.957 -5.289
N12 2.109 -1.192 -5.719
C13 3.646 0.229 -4.308
C14 2.812 1.885 -2.450
H15 -0.112 -2.459 0.363
H16 1.443 -5.179 1.326
H17 -4.253 -1.950 4.748
H18 -1.746 -0.394 6.376
H19 0.356 5.487 0.246
H20 -2.728 4.238 -0.235
H21 -3.413 0.741 -3.207
H22 -1.593 -2.111 -6.450
H23 5.647 0.023 -4.677
H24 4.154 2.962 -1.346

**CC#C/C=C/C=C/C=C\SC**

atom x y z
C1 -2.863 10.516 4.364
C2 -3.090 7.934 3.425
C3 -3.261 5.791 2.647
C4 -3.525 3.276 1.751
C5 -1.564 1.826 1.006
C6 -1.855 -0.726 0.105
C7 0.099 -2.181 -0.652
C8 -0.199 -4.722 -1.593
C9 1.708 -6.269 -2.264
S10 4.908 -5.542 -1.930
C11 6.206 -7.706 -4.214
H12 -1.157 10.736 5.490
H13 -2.778 11.857 2.805
H14 -4.479 11.005 5.540
H15 -5.423 2.508 1.677
H16 0.332 2.597 1.079
H17 -3.757 -1.493 0.041
H18 1.997 -1.411 -0.582
H19 -2.110 -5.440 -1.770
H20 1.307 -8.146 -2.969
H21 5.655 -7.177 -6.121
H22 5.598 -9.626 -3.805
H23 8.250 -7.600 -4.041

**O=CC[C@H](CCO)[C@H]1CO1**

atom x y z
O1 0.289 4.061 -3.969
C2 1.244 4.351 -1.914
C3 1.727 2.276 -0.048
C4 0.769 -0.321 -0.838
C5 -2.115 -0.484 -1.145
C6 -3.659 0.900 0.821
O7 -3.010 -0.023 3.268
C8 1.746 -2.267 0.995
C9 2.622 -4.726 0.107
O10 4.395 -2.801 0.794
H11 1.856 6.253 -1.307
H12 0.941 2.852 1.777
H13 3.776 2.199 0.238
H14 1.609 -0.762 -2.673
H15 -2.628 0.298 -2.979
H16 -2.666 -2.473 -1.142
H17 -5.666 0.594 0.441
H18 -3.309 2.935 0.710
H19 -4.113 0.744 4.481
H20 1.066 -2.118 2.920
H21 2.579 -6.341 1.361
H22 2.547 -5.141 -1.897